## Geometry, calculated (isolated molecules, Å, at the energy minimum)

21
C6H3F3N8S
F 0.00 -1.41 4.13
C 0.64 1.04 -1.58
N -0.99 3.05 -0.97
C -0.29 1.39 -2.54
N -0.46 -1.01 -0.06
H -2.83 3.90 -2.34
N 1.77 -0.92 -1.06
H 2.19 -1.90 1.43
F 1.18 -3.09 3.48
S -2.42 2.95 -3.20
C 0.10 -1.87 1.84
N -0.94 -1.49 1.14
F -0.98 -3.19 3.43
C 0.84 -1.12 -0.02
C -1.13 2.42 -2.15
N -0.02 2.69 -0.15
H -0.37 0.87 -3.48
N 1.25 -1.68 1.15
N 0.79 1.69 -0.43
N 1.62 0.04 -1.85
C 0.06 -2.39 3.24

Structure: FC(F)(F)c1nnc(/N=N\c2cc(S)nnn2)[nH]1